Heats of reaction, calculated (gas phase, 298.15 K, from a machine-learned potential, ±0.5 kcal/mol)

reaction: type | heat of reaction (kcal/mol) | ΔG (kcal/mol)
C=CCCC=CC#CC + hydrogen, [H][H] = CC#CC=CCCCC: hydrogenation of the C=C bond | -30.2 | -21.5
C=CCCC=CC#CC + hydrogen bromide, Br = CC#CC=CCCCCBr: addition of hydrogen bromide to the C=C bond | -18.5 | -6.6
C=CCCCl = 1,3-butadiene, C=CC=C + hydrogen chloride, Cl: loss of hydrogen chloride | 10.7 | 1.1
C=CCCCl + methane, C = 1-butene, C=CCC + chloromethane, CCl: exchange of groups with methane | 4.4 | 3.3
C=CCN(C)C + methane, C = ethylene, C=C + CCN(C)C: exchange of groups with methane | 5.4 | 4.5
C=CCN(C)C + chlorine, ClCl = C=CCN(C)CCl + hydrogen chloride, Cl: chlorination of a saturated carbon | -34.9 | -34.5
C=CCOC(F)(F)F + methane, C = ethylene, C=C + CCOC(F)(F)F: exchange of groups with methane | 2.9 | 1.7
C=CCOC(F)(F)F + hydrogen, [H][H] = CCCOC(F)(F)F: hydrogenation of the C=C bond | -32.2 | -23.7
C=CCS(C)(=O)=O + hydrogen bromide, Br = CS(=O)(=O)CCCBr: addition of hydrogen bromide to the C=C bond | -16.7 | -5.6
C=CCS(C)(=O)=O + water, O = CS(=O)(=O)CCCO: addition of water to the C=C bond | -10.3 | 1.7
C=CCS(C)=O + chlorine, ClCl = C=CC(Cl)S(C)=O + hydrogen chloride, Cl: chlorination of a saturated carbon | -27.6 | -26.8
C=CCS(C)=O + hydrogen chloride, Cl = CS(=O)CCCCl: addition of hydrogen chloride to the C=C bond | -15.2 | -4.4
C=CCSC + hydrogen chloride, Cl = CSCCCCl: addition of hydrogen chloride to the C=C bond | -14.3 | -3.6
C=CCSC + chlorine, ClCl = C=CCSCCl + hydrogen chloride, Cl: chlorination of a saturated carbon | -28.4 | -27.6
C=CC[N+](=O)[O-] + water, O = CC(O)C[N+](=O)[O-]: addition of water to the C=C bond | -14.9 | -3.1
C=CC[N+](=O)[O-] + 3 hydrogen, [H][H] = C=CCN + 2 water, O: reduction of the nitro group with hydrogen | -104.0 | -100.1